Conformers (calculated, gas phase, atoms numbered as in the SMILES, hydrogens last, from a machine-learned potential, ±0.4 kJ/mol)

**O=C(O)[C@@H]1C[C@H](S)C[C@H]1CCO**

conformer,shape,ΔE (kJ/mol)
1,O1-C2-O3-H13 1°; O1-C2-C4-C5 134°; C5-C6-S7-H18 66°; C8-C9-C10-C11 -180°; C9-C10-C11-O12 61°; hydrogen bond O12-H···O1 2.01 Å,0.0
2,O1-C2-O3-H13 1°; O1-C2-C4-C5 138°; C5-C6-S7-H18 -178°; C8-C9-C10-C11 -180°; C9-C10-C11-O12 61°; hydrogen bond O12-H···O1 2.01 Å,1.0
3,O1-C2-O3-H13 180°; O1-C2-C4-C5 16°; C5-C6-S7-H18 -18°; C8-C9-C10-C11 -171°; C9-C10-C11-O12 -73°; hydrogen bond O3-H···O12 1.73 Å,5.8
4,O1-C2-O3-H13 1°; O1-C2-C4-C5 157°; C5-C6-S7-H18 65°; C8-C9-C10-C11 -167°; C9-C10-C11-O12 -64°; hydrogen bond O12-H···O1 1.96 Å,6.6
5,O1-C2-O3-H13 0°; O1-C2-C4-C5 126°; C5-C6-S7-H18 65°; C8-C9-C10-C11 -176°; C9-C10-C11-O12 -73°,10.0

**O=C(O)[C@@H]1C[C@H]1Cc1cc(C(F)(F)F)nnn1**

conformer,shape,ΔE (kJ/mol)
1,O1-C2-O3-H18 0°; O1-C2-C4-C5 32°; C5-C6-C7-C8 145°; C6-C7-C8-C9 81°; C9-C10-C11-F12 -119°,0.0
2,O1-C2-O3-H18 0°; O1-C2-C4-C5 33°; C5-C6-C7-C8 146°; C6-C7-C8-C9 89°; C9-C10-C11-F12 -120°,0.0
3,O1-C2-O3-H18 0°; O1-C2-C4-C5 29°; C5-C6-C7-C8 152°; C6-C7-C8-C9 -94°; C9-C10-C11-F12 121°,1.5
4,O1-C2-O3-H18 0°; O1-C2-C4-C5 32°; C5-C6-C7-C8 -88°; C6-C7-C8-C9 74°; C9-C10-C11-F12 120°,3.0
5,O1-C2-O3-H18 -1°; O1-C2-C4-C5 -149°; C5-C6-C7-C8 151°; C6-C7-C8-C9 -96°; C9-C10-C11-F12 120°,5.0

**O=C(O)[C@@H]1C[C@@]2(S)C[C@@H](O[C@@H]3CCC[C@@H](O)CC3)N[C@H]12**

conformer,shape,ΔE (kJ/mol)
1,O1-C2-O3-H21 -2°; O1-C2-C4-C5 129°; C5-C6-S7-H25 87°; C8-C9-O10-C11 -171°; C9-O10-C11-C12 -100°,0.0
2,O1-C2-O3-H21 -1°; O1-C2-C4-C5 127°; C5-C6-S7-H25 88°; C8-C9-O10-C11 -172°; C9-O10-C11-C12 -154°,2.4
3,O1-C2-O3-H21 1°; O1-C2-C4-C5 -43°; C5-C6-S7-H25 -169°; C8-C9-O10-C11 -179°; C9-O10-C11-C12 -104°,3.4
4,O1-C2-O3-H21 -2°; O1-C2-C4-C5 138°; C5-C6-S7-H25 -161°; C8-C9-O10-C11 -155°; C9-O10-C11-C12 -71°,4.2

**O=C(O)[C@@H]1C[C@@]2(S)C[C@@H](O[C@H]3CCC[C@H](O)CC3)N[C@H]12**

conformer,shape,ΔE (kJ/mol)
1,O1-C2-O3-H21 -2°; O1-C2-C4-C5 138°; C5-C6-S7-H25 -162°; C8-C9-O10-C11 -172°; C9-O10-C11-C12 87°,0.0
2,O1-C2-O3-H21 -3°; O1-C2-C4-C5 143°; C5-C6-S7-H25 -135°; C8-C9-O10-C11 -165°; C9-O10-C11-C12 84°,7.3
3,O1-C2-O3-H21 -3°; O1-C2-C4-C5 143°; C5-C6-S7-H25 -134°; C8-C9-O10-C11 -73°; C9-O10-C11-C12 151°,8.2
4,O1-C2-O3-H21 3°; O1-C2-C4-C5 -39°; C5-C6-S7-H25 57°; C8-C9-O10-C11 -77°; C9-O10-C11-C12 149°,8.9
5,O1-C2-O3-H21 -3°; O1-C2-C4-C5 142°; C5-C6-S7-H25 -131°; C8-C9-O10-C11 -142°; C9-O10-C11-C12 169°,10.1